## Geometry, calculated (isolated molecules, Å, at the energy minimum)

35
C13H17N5
N -1.5435 -1.0522 0.7769
H -0.8797 3.1928 -1.7734
H -1.5036 -2.0547 0.9369
C -0.4928 0.9117 -0.2316
H 2.3419 -2.6463 -1.4872
H -0.7546 -5.2949 1.0711
H 1.3636 1.1445 0.8223
C -2.6176 -0.2702 1.3528
C -0.5431 -0.5789 0.0121
C 0.3546 1.5595 0.8701
C 0.9702 3.4343 -0.7075
C 0.4170 3.0784 0.6764
H -1.5068 1.3159 -0.1637
N 0.4250 -1.2867 -0.4992
H 2.0030 3.0840 -0.7699
C 1.6597 -3.2636 -0.9184
N 1.9125 -4.5533 -0.8261
H 1.2293 -6.3395 -0.0186
H -3.2871 0.1314 0.5919
C -0.0582 -4.7007 0.4947
H -2.2424 0.5534 1.9589
H -3.1952 -0.9246 1.9991
H 0.9865 4.5169 -0.8296
C 0.1312 2.7738 -1.7944
H 0.5484 3.0104 -2.7733
C 0.5408 -2.6458 -0.3080
N -0.3201 -3.3868 0.4030
H -0.0448 1.3267 1.8584
N 1.8639 4.1707 2.5699
C 0.0676 1.2623 -1.6069
C 1.2184 3.6952 1.7362
H -0.5485 0.8048 -2.3817
H -0.5952 3.4856 0.7633
H 1.0624 0.8261 -1.6975
C 1.0373 -5.2800 -0.1068
SMILES: CN/C(=N\c1cnccn1)[C@@H]1CCC[C@H](C#N)C1

27
C9H15NO2
H -2.7007 -0.9195 -0.6033
H 1.9472 -2.5884 -0.0098
H -1.8143 -0.4985 -2.0665
C 1.5297 -1.6402 0.3306
O 2.1321 0.9228 1.7354
C 0.0484 -1.8005 0.6427
O 1.3699 2.9432 1.9087
C -1.7487 1.0329 -0.5386
H -0.0909 -2.5751 1.3975
H 2.0493 -1.3681 1.2461
H 1.7276 -1.0710 -1.7254
H 0.0044 -0.1835 2.0488
C -0.5267 -0.4783 1.1428
C 0.7777 0.5563 -0.8211
H -1.5763 -0.5920 1.4173
C 1.7840 -0.5809 -0.7512
H 0.3432 2.6639 -0.2078
H -1.5655 1.8562 -1.2328
H -3.3762 0.2496 -1.7317
C 0.6151 1.6890 0.1619
C -2.4513 -0.1001 -1.2762
C -0.4331 0.5967 0.0703
H -0.4946 -2.1186 -0.2520
H 2.7960 -0.1880 -0.6590
H -2.3940 1.4238 0.2519
N 1.4394 1.8552 1.3522
H 0.6083 0.9132 -1.8307
SMILES: CC[C@@]12CCCC[C@@H]1[C@@H]2[N+](=O)[O-]

27
C9H15NO2
H -2.0606 -0.8003 3.1685
H 2.2487 0.3205 -1.8375
C -0.5994 0.6641 -2.0481
C 0.5576 1.6471 -1.9340
N 1.1951 -2.0972 0.9795
H 1.8998 0.4670 0.9682
H 0.6547 -1.5784 -0.9679
O 0.9529 -3.2643 0.6991
H -1.7013 1.2817 -0.3231
H -0.2528 -0.2589 -2.5209
C -1.1891 0.3789 -0.6695
H 0.1844 -0.0466 2.4970
H -1.9421 -0.4088 -0.7286
H 0.8865 1.9768 -2.9195
C 1.2940 0.3077 0.0858
H -1.3829 1.0629 -2.6921
H -1.4485 -1.8973 1.9352
H -2.6502 -0.6783 1.5161
C -1.7668 -0.8712 2.1230
C 1.7303 1.0239 -1.1821
H 0.2110 2.5345 -1.3974
O 1.7344 -1.7281 2.0134
C 0.7853 -1.1007 -0.0101
H 2.4543 1.7944 -0.9193
C -0.1552 0.0191 0.3835
H -0.9946 1.1376 1.9687
C -0.6452 0.1140 1.8119
SMILES: CC[C@@]12CCCC[C@@H]1[C@H]2[N+](=O)[O-]

27
C9H15NO2
H 1.5798 -0.5966 -1.5487
H 0.4516 -1.8397 0.7160
O 0.3950 3.0758 -0.8471
C -1.9538 -0.8230 -1.1070
H -3.0576 0.2275 0.4581
O 1.1777 3.5704 1.1127
H -2.4041 -0.1122 -1.8038
H 0.3718 1.5039 1.9306
H 2.5102 -1.6520 2.0915
C -0.9701 0.8508 0.1793
H -1.8590 -0.8990 1.0997
H 2.5525 0.0918 1.8253
C 0.7497 -0.8640 1.0988
C -2.0570 -0.1772 0.3092
H -2.5605 -1.7284 -1.1533
C -0.5258 -1.1718 -1.6228
H 0.5101 0.7386 -1.9843
H 0.1947 -0.7224 2.0289
H -0.5955 -1.3437 -2.6977
H 2.8235 -1.0105 0.4809
C 0.3913 0.2304 0.1032
H -0.2265 -2.1273 -1.1908
C 0.1759 1.5246 0.8714
C 2.2456 -0.8603 1.3923
C 0.6102 -0.1375 -1.3457
N 0.6023 2.8263 0.3312
H -1.1319 1.4255 -0.7280
SMILES: CC[C@@]12CCCC[C@H]1[C@@H]2[N+](=O)[O-]

27
C9H15NO2
C -0.2268 0.0291 -0.5137
H -1.0999 -1.5293 -1.9226
H 1.0337 -2.3842 1.6154
H 1.8643 1.4679 0.6183
C 0.9925 0.6318 -1.1722
H -1.1434 2.6344 -0.7982
H 0.2488 -0.8483 1.9773
H -1.4712 0.3574 1.2274
C 2.1532 -0.6683 0.8582
H 0.8618 1.6546 -1.5299
O -3.3629 -0.9682 -1.1389
H -0.0945 1.4125 1.1260
H 1.3156 0.0215 -2.0164
N -2.4568 -1.2469 -0.3650
C 0.1566 -1.3732 -0.1202
H 2.7049 -0.4094 1.7628
H 0.8658 -1.7734 -0.8420
H -2.5303 1.5512 -0.7265
C 2.0577 0.6127 -0.0288
H -2.1934 2.6443 0.6146
H 3.0440 0.7895 -0.4600
H 2.7633 -1.4031 0.3274
C -1.0926 -1.1575 -0.9092
C -0.8688 0.9336 0.5281
O -2.6067 -1.5919 0.7970
C -1.7342 2.0023 -0.1356
C 0.8194 -1.3893 1.2267
SMILES: CC[C@@]12CCCC[C@H]1[C@H]2[N+](=O)[O-]

16
C4H7BrO3S
H 1.8469 -0.0873 0.8325
H -3.1083 -2.0776 -1.0182
C -2.0517 -1.8754 -1.1176
H 0.3561 2.0653 -0.8006
O 0.1610 -0.4481 -0.8547
C 1.1101 0.2025 1.5771
C 1.1700 2.3920 -0.1639
H 2.1042 1.9541 -0.5051
C -0.4344 -0.7885 0.1297
H 1.2528 3.4759 -0.1935
O -0.0928 -0.5677 1.3904
H -1.8211 -1.1415 -1.8794
H 1.4397 -0.0684 2.5739
O -1.5939 -1.4746 0.1433
S 0.8770 1.9735 1.5676
Br -1.2156 -3.5343 -1.6815
SMILES: CSCOC(=O)OCBr